Calculated conformers of [SiH3][C@@H]1N[C@@H]1S (isolated molecules, atoms numbered as in the SMILES, hydrogens last, machine-learned potential, ±0.4 kJ/mol):

conformer,shape,ΔE (kJ/mol)
1,N3-C4-S5-H12 74°,0.0
2,N3-C4-S5-H12 -159°,5.4
3,N3-C4-S5-H12 -12°,7.0
4,N3-C4-S5-H12 -51°,9.8